Calculated conformers (gas phase, atoms numbered as in the SMILES, hydrogens last, machine-learned potential, ±0.1 kcal/mol)

**Cc1ccc(C(=O)C(=O)C(N)=O)cc1**

conformer	shape	relative energy (kcal/mol)
1	C4-C5-C6-O7 -177°; C5-C6-C8-O9 -75°; C6-C8-C10-N11 165°; C8-C10-N11-H20 176°	0.00
2	C4-C5-C6-O7 3°; C5-C6-C8-O9 -74°; C6-C8-C10-N11 164°; C8-C10-N11-H20 177°	0.03
3	C4-C5-C6-O7 5°; C5-C6-C8-O9 -76°; C6-C8-C10-N11 165°; C8-C10-N11-H20 3°	0.05
4	C4-C5-C6-O7 -2°; C5-C6-C8-O9 75°; C6-C8-C10-N11 -164°; C8-C10-N11-H20 -176°	0.06
5	C4-C5-C6-O7 -2°; C5-C6-C8-O9 -49°; C6-C8-C10-N11 28°; C8-C10-N11-H20 178°; hydrogen bond N11-H···O7 2.04 Å	2.00

**Cc1ccc(C(=O)C(=O)C2CCC2)cc1**

conformer	shape	relative energy (kcal/mol)
1	C4-C5-C6-O7 -4°; C5-C6-C8-O9 -42°; C6-C8-C10-C11 -74°	0.00
2	C4-C5-C6-O7 -2°; C5-C6-C8-O9 -46°; C6-C8-C10-C11 -176°	0.31
3	C4-C5-C6-O7 -170°; C5-C6-C8-O9 36°; C6-C8-C10-C11 -87°	0.31
4	C4-C5-C6-O7 175°; C5-C6-C8-O9 -45°; C6-C8-C10-C11 -78°	0.31

**Cc1ccc(C(=O)C(=O)CC(=O)O)cc1**

conformer	shape	relative energy (kcal/mol)
1	C4-C5-C6-O7 9°; C5-C6-C8-O9 39°; C6-C8-C10-C11 65°; C8-C10-C11-O12 3°; C10-C11-O13-H23 -179°	0.00
2	C4-C5-C6-O7 9°; C5-C6-C8-O9 37°; C6-C8-C10-C11 60°; C8-C10-C11-O12 8°; C10-C11-O13-H23 -179°	0.02
3	C4-C5-C6-O7 -9°; C5-C6-C8-O9 -38°; C6-C8-C10-C11 -65°; C8-C10-C11-O12 -2°; C10-C11-O13-H23 180°	0.02
4	C4-C5-C6-O7 171°; C5-C6-C8-O9 -39°; C6-C8-C10-C11 -62°; C8-C10-C11-O12 -5°; C10-C11-O13-H23 179°	0.03
5	C4-C5-C6-O7 170°; C5-C6-C8-O9 -35°; C6-C8-C10-C11 -56°; C8-C10-C11-O12 160°; C10-C11-O13-H23 -180°	1.18

**Cc1ccc(C(=O)C(=O)CCO)cc1**

conformer	shape	relative energy (kcal/mol)
1	C4-C5-C6-O7 -5°; C5-C6-C8-O9 -46°; C6-C8-C10-C11 173°; C8-C10-C11-O12 63°; C10-C11-O12-H24 -69°; hydrogen bond O12-H···O9 2.20 Å	0.00
2	C4-C5-C6-O7 -7°; C5-C6-C8-O9 -41°; C6-C8-C10-C11 171°; C8-C10-C11-O12 63°; C10-C11-O12-H24 -69°; hydrogen bond O12-H···O9 2.20 Å	0.00
3	C4-C5-C6-O7 0°; C5-C6-C8-O9 50°; C6-C8-C10-C11 -88°; C8-C10-C11-O12 80°; C10-C11-O12-H24 -44°; hydrogen bond O12-H···O7 1.91 Å	0.87
4	C4-C5-C6-O7 -167°; C5-C6-C8-O9 45°; C6-C8-C10-C11 52°; C8-C10-C11-O12 51°; C10-C11-O12-H24 -175°	1.44
5	C4-C5-C6-O7 171°; C5-C6-C8-O9 -35°; C6-C8-C10-C11 98°; C8-C10-C11-O12 -56°; C10-C11-O12-H24 -22°; hydrogen bond O12-H···O7 2.01 Å	1.52